Conformers, computed (isolated molecules, atoms numbered as in the SMILES, hydrogens last, ±0.4 kJ/mol):

**Clc1ccc(C=C=Cc2ccc(Cl)cc2)cc1**

conformer: shape, energy above the lowest (kJ/mol)
1: C4-C5-C6-C7 1°; C7-C8-C9-C10 179°, 0.0
2: C4-C5-C6-C7 -6°; C7-C8-C9-C10 179°, 0.1

**Clc1ccc(C=C=Cc2ccco2)cc1**

1: C4-C5-C6-C7 -4°; C7-C8-C9-C10 -179°, 0.0
2: C4-C5-C6-C7 0°; C7-C8-C9-C10 -179°, 0.0
3: C4-C5-C6-C7 2°; C7-C8-C9-C10 2°, 1.4

**FC(F)(F)C=C=CCCl**

1: F1-C2-C5-C6 120°; C6-C7-C8-Cl9 119°, 0.0
2: F1-C2-C5-C6 122°; C6-C7-C8-Cl9 -120°, 1.3

**FC(F)(F)C=C=Cc1ccc(C(F)(F)F)cc1**

1: F1-C2-C5-C6 -121°; C6-C7-C8-C9 4°; C10-C11-C12-F13 157°, 0.0
2: F1-C2-C5-C6 2°; C6-C7-C8-C9 1°; C10-C11-C12-F13 -156°, 0.1
3: F1-C2-C5-C6 -121°; C6-C7-C8-C9 180°; C10-C11-C12-F13 -43°, 0.2

**FC(F)(F)OC=C=COc1ccccc1**

1: F1-C2-O5-C6 -62°; C2-O5-C6-C7 5°; C7-C8-O9-C10 2°; C8-O9-C10-C11 -91°, 0.0
2: F1-C2-O5-C6 180°; C2-O5-C6-C7 175°; C7-C8-O9-C10 -3°; C8-O9-C10-C11 -73°, 1.5
3: F1-C2-O5-C6 -61°; C2-O5-C6-C7 -179°; C7-C8-O9-C10 1°; C8-O9-C10-C11 -93°, 2.0
4: F1-C2-O5-C6 -61°; C2-O5-C6-C7 -3°; C7-C8-O9-C10 -158°; C8-O9-C10-C11 -150°, 5.7
5: F1-C2-O5-C6 -61°; C2-O5-C6-C7 -178°; C7-C8-O9-C10 154°; C8-O9-C10-C11 151°, 6.1

**FC(F)(F)OC=C=Cc1ccncc1**

1: F1-C2-O5-C6 62°; C2-O5-C6-C7 -4°; C7-C8-C9-C10 -5°, 0.0
2: F1-C2-O5-C6 -60°; C2-O5-C6-C7 174°; C7-C8-C9-C10 -1°, 1.6
3: F1-C2-O5-C6 -61°; C2-O5-C6-C7 157°; C7-C8-C9-C10 -7°, 1.7